Computed tautomers (gas phase, 298.15 K, ±2 kJ/mol):

tautomer A	tautomer B	ΔH (A to B) (kJ/mol)	ΔG (A to B) (kJ/mol)
CC(C)c1cc(C(F)(F)F)n[nH]1	CC(C)c1cc(C(F)(F)F)[nH]n1	3.8	3.5